Conformers (calculated, gas phase, atoms numbered as in the SMILES, hydrogens last, ±0.1 kcal/mol)

NCOCC1CC1:

conformer,shape,energy above the lowest (kcal/mol)
1,H8-N1-C2-O3 -60°; N1-C2-O3-C4 -178°; C2-O3-C4-C5 178°; O3-C4-C5-C6 153°,0.00
2,H8-N1-C2-O3 -67°; N1-C2-O3-C4 72°; C2-O3-C4-C5 173°; O3-C4-C5-C6 153°,0.27
3,H8-N1-C2-O3 -62°; N1-C2-O3-C4 -171°; C2-O3-C4-C5 -70°; O3-C4-C5-C6 162°,0.29
4,H8-N1-C2-O3 -60°; N1-C2-O3-C4 -180°; C2-O3-C4-C5 179°; O3-C4-C5-C6 -36°,0.35
5,H8-N1-C2-O3 -54°; N1-C2-O3-C4 -73°; C2-O3-C4-C5 -179°; O3-C4-C5-C6 83°,0.43

CO[SiH2]OC[C@@H]1CO1:

conformer,shape,energy above the lowest (kcal/mol)
1,C1-O2-Si3-O4 61°; O2-Si3-O4-C5 54°; Si3-O4-C5-C6 -131°; O4-C5-C6-C7 148°,0.00
2,C1-O2-Si3-O4 -62°; O2-Si3-O4-C5 -65°; Si3-O4-C5-C6 71°; O4-C5-C6-C7 140°,0.61
3,C1-O2-Si3-O4 110°; O2-Si3-O4-C5 -47°; Si3-O4-C5-C6 -70°; O4-C5-C6-C7 148°,0.79
4,C1-O2-Si3-O4 -62°; O2-Si3-O4-C5 -63°; Si3-O4-C5-C6 -180°; O4-C5-C6-C7 -97°,1.23
5,C1-O2-Si3-O4 64°; O2-Si3-O4-C5 70°; Si3-O4-C5-C6 130°; O4-C5-C6-C7 -98°,1.26

C/C=C/C(=O)OO:

conformer,shape,energy above the lowest (kcal/mol)
1,C2-C3-C4-O5 -1°; C3-C4-O6-O7 -180°; C4-O6-O7-H13 0°; hydrogen bond O7-H···O5 1.83 Å,0.00
2,C2-C3-C4-O5 -178°; C3-C4-O6-O7 -180°; C4-O6-O7-H13 0°; hydrogen bond O7-H···O5 1.82 Å,1.11
3,C2-C3-C4-O5 4°; C3-C4-O6-O7 3°; C4-O6-O7-H13 126°,7.47

C/C=C\C(=O)OO:

conformer,shape,energy above the lowest (kcal/mol)
1,C2-C3-C4-O5 0°; C3-C4-O6-O7 180°; C4-O6-O7-H13 0°; hydrogen bond O7-H···O5 1.82 Å,0.00
2,C2-C3-C4-O5 -164°; C3-C4-O6-O7 -180°; C4-O6-O7-H13 -1°; hydrogen bond O7-H···O5 1.81 Å,1.69
3,C2-C3-C4-O5 22°; C3-C4-O6-O7 6°; C4-O6-O7-H13 123°,7.60
4,C2-C3-C4-O5 18°; C3-C4-O6-O7 4°; C4-O6-O7-H13 -144°,7.81

NC(=O)[C@@H]1NC[C@@H]2CCCC[C@H]2N1:

conformer,shape,energy above the lowest (kcal/mol)
1,H14-N1-C2-O3 1°; N1-C2-C4-N5 -28°; C2 on C4 axial; C8 on C7 equatorial; C11 on C12 equatorial; C6 on C7 equatorial; N13 on C12 equatorial,0.00
2,H14-N1-C2-O3 175°; N1-C2-C4-N5 -15°,7.72

NC(=O)[C@@H]1NC[C@H]2CCCC[C@@H]2N1:

conformer,shape,energy above the lowest (kcal/mol)
1,H14-N1-C2-O3 4°; N1-C2-C4-N5 -21°; C2 on C4 equatorial; C8 on C7 equatorial; C11 on C12 equatorial; C6 on C7 equatorial; N13 on C12 equatorial,0.00
2,H14-N1-C2-O3 -3°; N1-C2-C4-N5 146°; C2 on C4 equatorial; C8 on C7 equatorial; C11 on C12 equatorial; C6 on C7 equatorial; N13 on C12 equatorial,0.20
3,H14-N1-C2-O3 10°; N1-C2-C4-N5 103°; C2 on C4 equatorial; C8 on C7 equatorial; C11 on C12 equatorial; C6 on C7 equatorial; N13 on C12 equatorial,2.79
4,H14-N1-C2-O3 -160°; N1-C2-C4-N5 -63°; C2 on C4 equatorial; C8 on C7 equatorial; C11 on C12 equatorial; C6 on C7 equatorial; N13 on C12 equatorial,2.95
5,H14-N1-C2-O3 -164°; N1-C2-C4-N5 80°; C2 on C4 equatorial; C8 on C7 equatorial; C11 on C12 equatorial; C6 on C7 equatorial; N13 on C12 equatorial,3.64